A distorted molecule, calculated positions (Å), displacements from the relaxed shape (Å), forces (eV/Å, ±0.009) and work on the way back, half of force times distance (eV). Atoms in the order of the SMILES, hydrogens last

## N#Cc1ccc(/C=C\OC[SiH3])cc1

atom x y z dx dy dz Fx Fy Fz work
N1 -4.938 -3.185 0.100 0.007 -0.011 -0.030 -2.344 -1.543 -0.631 -0.010
C2 -4.039 -2.542 0.361 -0.034 -0.001 -0.011 2.709 1.603 0.634 0.050
C3 -2.854 -1.780 0.665 -0.011 -0.023 -0.006 0.533 0.569 0.128 0.010
C4 -2.021 -1.281 -0.393 0.003 0.014 -0.032 -0.595 -0.310 2.946 0.050
C5 -0.914 -0.544 -0.070 -0.012 -0.009 0.006 1.279 0.711 -0.836 0.013
C6 -0.553 -0.231 1.268 0.018 -0.015 0.018 -1.140 -0.436 -0.452 0.011
C7 0.582 0.568 1.609 -0.008 -0.012 -0.021 1.581 0.807 0.894 0.021
C8 1.568 1.122 0.876 0.025 0.008 0.023 -2.303 -1.715 -2.694 0.067
O9 1.597 0.977 -0.535 0.017 -0.012 -0.040 -0.398 0.213 2.182 0.048
C10 2.692 1.637 -1.117 -0.012 0.018 0.003 0.176 0.606 -0.850 -0.003
Si11 2.583 1.301 -2.973 -0.007 0.002 0.000 0.061 0.484 -0.308 0.000
C12 -1.392 -0.662 2.305 0.015 0.028 0.032 -1.762 -1.849 -2.996 0.087
C13 -2.540 -1.482 2.007 -0.012 -0.031 0.011 1.870 1.459 -1.417 0.042
H14 -2.276 -1.485 -1.374 -0.002 0.047 0.011 -0.402 -0.350 -1.758 0.017
H15 -0.269 -0.163 -0.903 0.010 0.018 -0.022 -0.693 -0.420 1.033 0.019
H16 0.739 0.731 2.677 0.030 -0.042 -0.011 -0.196 0.026 -0.212 0.002
H17 2.328 1.710 1.253 -0.025 0.024 -0.036 1.412 0.986 0.867 0.021
H18 2.715 2.720 -0.897 0.021 0.027 0.013 -0.251 -0.311 -0.091 0.007
H19 3.616 1.240 -0.742 -0.019 0.030 -0.028 0.661 -0.332 0.285 0.015
H20 1.332 1.912 -3.515 -0.003 0.043 -0.021 0.270 -0.212 0.132 0.006
H21 3.757 1.941 -3.641 0.010 -0.011 -0.026 -0.239 -0.133 0.158 0.003
H22 2.614 -0.150 -3.236 -0.012 0.002 -0.012 -0.053 0.043 0.067 0.000
H23 -1.208 -0.431 3.288 -0.042 0.021 -0.012 0.553 0.564 2.092 0.018
H24 -3.163 -1.794 2.790 -0.001 0.014 -0.004 -0.730 -0.463 0.829 0.005

Sum of the work: 0.500 eV. Energy above the relaxed shape: 0.504 eV